# Computed bond dissociation enthalpy by substituent (gas phase, 298.15 K, ±2 kJ/mol)

| substituent | molecule | product | bond dissociation enthalpy (kJ/mol) |
| --- | --- | --- | --- |
| H | CC(=O)OCC(C)OC(C)=O | [CH2]C(=O)OC(C)COC(C)=O + [H] | 413 |
| phenyl | CC(=O)OCC(C)OC(=O)Cc1ccccc1 | CC(=O)OCC(C)OC(=O)[CH]c1ccccc1 + [H] | 354 |
| phenoxy | CC(=O)OCC(C)OC(=O)COc1ccccc1 | CC(=O)OCC(C)OC(=O)[CH]Oc1ccccc1 + [H] | 383 |
| mercapto | CC(=O)OCC(C)OC(=O)CS | CC(=O)OCC(C)OC(=O)[CH]S + [H] | 359 |
| tert-butyl | CC(=O)OCC(C)OC(=O)CC(C)(C)C | CC(=O)OCC(C)OC(=O)[CH]C(C)(C)C + [H] | 399 |
| trifluoromethyl | CC(=O)OCC(C)OC(=O)CC(F)(F)F | CC(=O)OCC(C)OC(=O)[CH]C(F)(F)F + [H] | 420 |

| substituent | molecule | product | bond dissociation enthalpy (kJ/mol) |
| --- | --- | --- | --- |
| chloro | O=C(OCCl)C(O)F | O=C([CH]F)OCCl + [OH] | 405 |
| methylsulfonyl | CS(=O)(=O)COC(=O)C(O)F | CS(=O)(=O)COC(=O)[CH]F + [OH] | 405 |
| phenyl | O=C(OCc1ccccc1)C(O)F | O=C([CH]F)OCc1ccccc1 + [OH] | 409 |
| vinyl | C=CCOC(=O)C(O)F | C=CCOC(=O)[CH]F + [OH] | 409 |
| mercapto | O=C(OCS)C(O)F | O=C([CH]F)OCS + [OH] | 408 |
| hydroxymethyl | O=C(OCCO)C(O)F | O=C([CH]F)OCCO + [OH] | 408 |
| benzyl | O=C(OCCc1ccccc1)C(O)F | O=C([CH]F)OCCc1ccccc1 + [OH] | 410 |
| formyl | O=CCOC(=O)C(O)F | O=CCOC(=O)[CH]F + [OH] | 409 |
| methyl | CCOC(=O)C(O)F | CCOC(=O)[CH]F + [OH] | 410 |
| aminomethyl | NCCOC(=O)C(O)F | NCCOC(=O)[CH]F + [OH] | 409 |
| hydroxy | O=C(OCO)C(O)F | O=C([CH]F)OCO + [OH] | 407 |
| H | COC(=O)C(O)F | COC(=O)[CH]F + [OH] | 409 |

| substituent | molecule | product | bond dissociation enthalpy (kJ/mol) |
| --- | --- | --- | --- |
| 4-aminophenyl | C=CN(C)Cc1ccc(N)cc1 | C=C[N]Cc1ccc(N)cc1 + [CH3] | 295 |
| trifluoromethyl | C=CN(C)CC(F)(F)F | C=C[N]CC(F)(F)F + [CH3] | 292 |
| phenyl | C=CN(C)Cc1ccccc1 | C=C[N]Cc1ccccc1 + [CH3] | 295 |
| silyl | C=CN(C)C[SiH3] | C=C[N]C[SiH3] + [CH3] | 274 |
| chloro | C=CN(C)CCl | C=C[N]CCl + [CH3] | 313 |
| fluoromethyl | C=CN(C)CCF | C=C[N]CCF + [CH3] | 290 |
| carboxy | C=CN(C)CC(=O)O | C=C[N]CC(=O)O + [CH3] | 296 |
| 4-(trifluoromethyl)phenyl | C=CN(C)Cc1ccc(C(F)(F)F)cc1 | C=C[N]Cc1ccc(C(F)(F)F)cc1 + [CH3] | 293 |
| 4-methoxyphenyl | C=CN(C)Cc1ccc(OC)cc1 | C=C[N]Cc1ccc(OC)cc1 + [CH3] | 295 |
| carboxymethyl | C=CN(C)CCC(=O)O | C=C[N]CCC(=O)O + [CH3] | 285 |
| H | C=CN(C)C | C=C[N]C + [CH3] | 289 |
| methyl | C=CN(C)CC | C=C[N]CC + [CH3] | 289 |